Deprotonation enthalpies, computed (isolated molecules, 298.15 K, ±0.7 kcal/mol):

C[Si](C)(C)C(=Nc1ccnc(C(N)=O)c1)c1ccccc1:

| ion formed | atom | deprotonation enthalpy (kcal/mol) |
| --- | --- | --- |
| C[Si](C)(C)C(=Nc1ccnc(C([NH-])=O)c1)c1ccccc1 | N | 358.5 |

C[Si](C)(C)C(=O)c1cc(C(C2CCCC2)S(C)(=O)=O)ncn1:

| ion formed | atom | deprotonation enthalpy (kcal/mol) |
| --- | --- | --- |
| C[Si](C)(C)C(=O)c1cc([C-](C2CCCC2)S(C)(=O)=O)ncn1 | C | 335.8 |
| [CH2-]S(=O)(=O)C(c1cc(C(=O)[Si](C)(C)C)ncn1)C1CCCC1 | C | 357.0 |

C[Si](C)(C)C(C(=O)c1cnns1)c1c(F)cnnc1C(F)(F)F:

| ion formed | atom | deprotonation enthalpy (kcal/mol) |
| --- | --- | --- |
| C[Si](C)(C)[C-](C(=O)c1cnns1)c1c(F)cnnc1C(F)(F)F | C | 323.5 |

C[Si](C)(C)C(O)Cc1ccnc(N)c1C(=O)O:

| ion formed | atom | deprotonation enthalpy (kcal/mol) |
| --- | --- | --- |
| C[Si](C)(C)C(O)Cc1ccnc(N)c1C(=O)[O-] | O | 320.9 |
| C[Si](C)(C)C(O)Cc1ccnc([NH-])c1C(=O)O | N | 331.9 |

C[Si](C)(C)C1(CCO)CCC(NC(=O)NC2CCCOCC2)C1:

| ion formed | atom | deprotonation enthalpy (kcal/mol) |
| --- | --- | --- |
| C[Si](C)(C)C1(CCO)CCC([N-]C(=O)NC2CCCOCC2)C1 | N | 349.9 |
| C[Si](C)(C)C1(CCO)CCC(NC(=O)[N-]C2CCCOCC2)C1 | N | 350.4 |

C[Si](C)(C)C1(NC(=O)c2nc(S)no2)CC2CCCNC2C1:

| ion formed | atom | deprotonation enthalpy (kcal/mol) |
| --- | --- | --- |
| C[Si](C)(C)C1(NC(=O)c2nc([S-])no2)CC2CCCNC2C1 | S | 325.2 |
| C[Si](C)(C)C1([N-]C(=O)c2nc(S)no2)CC2CCCNC2C1 | N | 341.5 |

C[Si](C)(C)C1(S(=O)(=O)NC=O)CC(NO)CCS1:

| ion formed | atom | deprotonation enthalpy (kcal/mol) |
| --- | --- | --- |
| C[Si](C)(C)C1(S(=O)(=O)[N-]C=O)CC(NO)CCS1 | N | 322.3 |
| C[Si](C)(C)C1(S(=O)(=O)NC=O)CC(N[O-])CCS1 | O | 362.8 |
| C[Si](C)(C)C1(S(=O)(=O)NC=O)CC([N-]O)CCS1 | N | 371.0 |